Enthalpies of homolysis (calculated, gas phase, 298.15 K, some bonds left out, ±0.4 kcal/mol)

**N#CCCBC1CO1**

| bond | radicals formed | enthalpy of homolysis (kcal/mol) |
| --- | --- | --- |
| C-B | [BH]CCC#N + [CH]1CO1 | 108.7 |
| C-B | [CH2]CC#N + [BH]C1CO1 | 105.1 |
| B-H | N#CCC[B]C1CO1 + [H] | 104.8 |
| C-H | N#CCCBC1[CH]O1 + [H] | 102.8 |
| C-H | N#CC[CH]BC1CO1 + [H] | 92.6 |
| C-H | N#C[CH]CBC1CO1 + [H] | 91.6 |
| C-H | N#CCCB[C]1CO1 + [H] | 85.5 |
| C-C | [CH2]C#N + [CH2]BC1CO1 | 75.3 |

**NBCBr**

| bond | radicals formed | enthalpy of homolysis (kcal/mol) |
| --- | --- | --- |
| B-N | [NH2] + [BH]CBr | 141.5 |
| N-H | [NH]BCBr + [H] | 117.8 |
| C-B | [BH]N + [CH2]Br | 105.2 |
| B-H | N[B]CBr + [H] | 104.4 |
| C-H | NB[CH]Br + [H] | 92.4 |
| C-Br | [CH2]BN + [Br] | 67.3 |